Calculated isomers (gas phase, 298.15 K):

**C3H7FN2O2 (±1.5 kJ/mol)**

isomer,enthalpy above the lowest of these (kJ/mol)
O=[N+]([O-])NCCCF,373.8
NCOC(=O)NCF,0.0

**C15H16BN3O3 (±4 kJ/mol)**

isomer,enthalpy above the lowest of these (kJ/mol)
CCc1cnc(B(O)O)c(C#Cc2oc3c(c2C)NCC3)n1,183.6
CN(c1cnc2ccc(B(O)O)cc2c1)c1cc(CN)co1,0.0
O=COB(O)c1ccccc1C[C@H]1CCCc2nnncc21,68.9